# Bond dissociation enthalpies, computed (gas phase, 298.15 K, machine-learned potential, ±2 kJ/mol)

## O=C1CCCCN1

| bond | radicals formed | bond dissociation enthalpy (kJ/mol) |
| --- | --- | --- |
| C-H | O=C1CCC[CH]N1 + [H] | 380.6 |
| C-H | O=C1[CH]CCCN1 + [H] | 392.2 |
| C-H | O=C1C[CH]CCN1 + [H] | 413.9 |
| C-H | O=C1CC[CH]CN1 + [H] | 416.9 |
| N-H | O=C1CCCC[N]1 + [H] | 449.5 |

## CC(=O)C(=O)n1ncc(C#N)c1C

| bond | radicals formed | bond dissociation enthalpy (kJ/mol) |
| --- | --- | --- |
| C-C | C[C]=O + Cc1c(C#N)cnn1[C]=O | 322.7 |
| C-C | [CH3] + Cc1c(C#N)cnn1C(=O)[C]=O | 351.6 |
| C-H | [CH2]c1c(C#N)cnn1C(=O)C(C)=O + [H] | 374.2 |
| C-N | CC(=O)[C]=O + CC1=C(C#N)C=N[N]1 | 382.0 |
| C-H | [CH2]C(=O)C(=O)n1ncc(C#N)c1C + [H] | 404.5 |
| C-C | CC(=O)C(=O)n1[c]c(C#N)cn1 + [CH3] | 482.2 |
| C-H | CC(=O)C(=O)n1n[c]c(C#N)c1C + [H] | 495.9 |
| C-C | CC(=O)C(=O)n1nc[c]c1C + [C]#N | 588.0 |